Geometry and vibrations of O=C(Oc1cncnn1)[C@]12CC[C@H](B(O)O)[C@H](CO)C[C@H]1O2, C12H16BN3O6, computed (isolated molecules, Å, at the energy minimum)

Harmonic vibrations (cm^-1): 17, 24, 42, 58, 65, 92, 100, 122, 134, 151, 174, 204, 230, 245, 258, 274, 298, 308, 313, 360, 396, 398, 409, 416, 450, 478, 499, 502, 520, 542, 569, 597, 625, 630, 651, 683, 731, 767, 776, 810, 843, 854, 862, 898, 930, 935, 950, 966, 992, 994, 1011, 1028, 1034, 1044, 1056, 1075, 1084, 1093, 1110, 1119, 1151, 1163, 1166, 1185, 1212, 1216, 1220, 1256, 1274, 1285, 1295, 1312, 1319, 1340, 1341, 1365, 1376, 1381, 1397, 1409, 1410, 1427, 1441, 1459, 1483, 1489, 1503, 1506, 1531, 1572, 1604, 1827, 2986, 3001, 3020, 3036, 3046, 3054, 3062, 3068, 3100, 3110, 3134, 3209, 3218, 3857, 3860, 3890
Zero-point energy: 780 kJ/mol
Entropy at 298.15 K (vibrations below 60 cm^-1 counted as 60): 611.3 J/(mol K)
Rotational constants (GHz): 0.471, 0.173, 0.145

38
O=C(Oc1cncnn1)[C@]12CC[C@H](B(O)O)[C@H](CO)C[C@H]1O2
H 1.143 0.884 0.753
C 2.007 -5.325 0.797
H 0.211 -0.093 -1.136
O 1.189 1.769 -3.276
H -1.467 2.429 -1.537
C -1.246 2.279 1.173
H 1.433 2.423 1.579
O -2.479 0.187 1.861
H 2.692 -6.155 0.888
H -1.118 2.989 1.992
C -0.506 1.961 -1.281
C -0.839 -1.532 1.349
C -0.149 2.503 0.119
O -0.668 -1.880 2.479
C -1.245 0.890 1.752
C 0.035 -4.384 1.304
O -0.357 -2.221 0.264
H -2.186 -1.075 -0.962
H -0.592 0.710 2.601
O 0.588 3.886 -2.488
B 0.506 2.530 -2.367
O 2.164 2.298 -0.362
H -2.722 0.559 -0.621
C 1.185 1.969 0.614
H -0.916 0.208 -2.436
H -2.222 2.476 0.730
C -0.707 0.445 -1.389
N 1.608 -3.266 -0.095
C -1.531 -0.280 0.902
H -0.029 3.582 0.003
H 1.218 4.141 -3.165
N 0.836 -5.419 1.446
H 2.967 1.809 -0.179
C 0.449 -3.304 0.515
N 2.423 -4.318 0.044
C -1.867 -0.114 -0.559
H -0.924 -4.390 1.801
H 1.116 0.829 -3.114